## Reaction enthalpies from bond strengths, calculated (gas phase, 298.15 K, bond dissociation enthalpies in kJ/mol, machine-learned potential, ±2 kJ/mol)

NC(=O)CC=CCc1ccccc1 + methane, C -> CCC=CCc1ccccc1 + formamide, NC=O: ΔH 39.5 kJ/mol
  broken: C-C in NC(=O)CC=CCc1ccccc1 308.7, C-H in methane, C 438.0
  formed: C-C in CCC=CCc1ccccc1 314.6, C-H in formamide, NC=O 392.6

O=C1CC(C2CC2)C(=O)O1 + chloromethane, CCl -> methylcyclopropane, CC1CC1 + O=C1CC(Cl)C(=O)O1: ΔH 21.1 kJ/mol
  broken: C-C in O=C1CC(C2CC2)C(=O)O1 387.8, C-Cl in chloromethane, CCl 349.7
  formed: C-C in methylcyclopropane, CC1CC1 412.3, C-Cl in O=C1CC(Cl)C(=O)O1 304.1

C=CC(OCC=CCF)c1ccncc1 + hydrogen, [H][H] -> C=CCOCC=CCF + pyridine, c1ccncc1: ΔH -18.0 kJ/mol
  broken: C-C in C=CC(OCC=CCF)c1ccncc1 350.6, H-H in hydrogen, [H][H] 435.4
  formed: C-H in C=CCOCC=CCF 335.8, C-H in pyridine, c1ccncc1 468.2